**Computed isomers of C17H30N2O3SSi (gas phase, 298.15 K, ±0.015 eV)**

isomer: ΔH relative to the lowest isomer listed (eV)
CN(COc1cccc([Si](C)(C)C)c1)[C@@H]1CCN[C@@H](OCCO)S1: 0.020
CN(COc1cccc([Si](C)(C)C)c1)[C@@H]1CCN[C@H](OCCO)S1: 0.000